# Isomers (computed, isolated molecules, 298.15 K, from a machine-learned potential, ±0.01 eV)

## C11H18O

isomer	enthalpy above the lowest of these (eV)
COC[C@@H]1C=C[C@H](C(C)C)C=C1	0.000
COC[C@@H]1C=C[C@@H](C(C)C)C=C1	0.008

## C2H5NS

isomer	enthalpy above the lowest of these (eV)
C/N=C\S	0.000
C/N=C/S	0.001

## C7H15FN2O2

isomer	enthalpy above the lowest of these (eV)
NC1(N)C[C@H](F)[C@](O)(CCO)C1	0.000
NC1(N)C[C@H](F)[C@@](O)(CCO)C1	0.104